Bonds broken and formed (computed, isolated molecules, 298.15 K, bond dissociation enthalpies in kJ/mol, from a machine-learned potential, ±3 kJ/mol)

O=Cc1ccc2nc(Cc3ccccc3)[nH]c2c1 + [H][H] → C=O + c1ccc(Cc2nc3ccccc3[nH]2)cc1; broken C-C in O=Cc1ccc2nc(Cc3ccccc3)[nH]c2c1 423.0, H-H in [H][H] 435.4; formed C-H in C=O 368.5, C-H in c1ccc(Cc2nc3ccccc3[nH]2)cc1 473.0; ΔH 858.4 - 841.5 = 16.9 kJ/mol